Calculated positions (Å), displacements from the relaxed shape (Å), forces (eV/Å, ±0.009) and work on the way back, half of force times distance (eV), distorted molecules. Atoms in the order of the SMILES, hydrogens last

C/N=C(/CCN)c1ccc(OC)cc1

atom	x (Å)	y (Å)	z (Å)	dx (Å)	dy (Å)	dz (Å)	Fx (eV/Å)	Fy (eV/Å)	Fz (eV/Å)	work (eV)
C1	0.091	0.971	-2.626	-0.020	0.036	0.017	0.675	-0.652	-2.401	0.039
N2	-0.223	-0.419	-2.422	-0.020	0.029	-0.087	0.401	-1.581	3.293	0.170
C3	-0.080	-0.905	-1.195	0.021	-0.020	-0.054	-0.677	2.029	-0.594	0.011
C4	-0.456	-2.294	-0.839	-0.070	0.046	0.020	2.632	-0.207	0.452	0.092
C5	-0.737	-3.053	-2.018	0.029	0.109	0.058	-2.982	-4.753	-2.091	0.363
N6	-2.072	-2.719	-2.600	-0.005	0.024	-0.009	0.760	-0.283	1.065	0.010
C7	0.269	-0.129	0.049	0.004	-0.060	-0.005	-1.111	3.482	0.337	0.108
C8	1.402	-0.299	0.840	0.007	0.082	0.022	0.671	-6.514	-5.448	0.325
C9	1.713	0.341	1.892	-0.014	-0.021	-0.045	0.699	5.352	6.804	0.214
C10	0.899	1.475	2.358	-0.020	0.045	0.026	1.619	-2.811	-2.096	0.107
O11	1.341	2.128	3.417	0.020	0.033	-0.028	-0.180	0.296	1.213	0.014
C12	0.468	3.139	3.902	-0.044	-0.033	0.027	2.609	3.113	-0.302	0.113
C13	-0.194	1.748	1.581	0.025	0.003	-0.014	-0.532	1.152	1.243	0.014
C14	-0.518	1.014	0.494	0.012	0.018	0.032	0.795	-3.850	-2.858	0.076
H15	0.602	1.459	-1.802	-0.046	-0.005	0.052	-0.018	0.243	-0.182	0.005
H16	-0.847	1.408	-2.926	-0.032	-0.063	-0.070	-0.371	0.727	0.372	0.030
H17	0.653	0.984	-3.625	-0.052	0.032	-0.070	-0.207	0.290	1.571	0.045
H18	0.497	-2.771	-0.438	-0.002	-0.002	-0.059	-1.124	0.640	0.272	0.008
H19	-1.273	-2.363	-0.128	-0.085	0.028	-0.009	0.128	0.203	0.190	0.003
H20	-0.006	-3.094	-2.813	-0.042	-0.006	0.006	0.737	0.569	0.160	0.017
H21	-0.887	-4.178	-1.755	-0.045	0.029	0.019	0.512	1.685	-0.049	-0.012
H22	-2.307	-3.471	-3.235	0.070	-0.087	0.074	-0.120	0.554	-0.330	0.041
H23	-1.924	-1.830	-3.034	0.024	0.009	-0.004	-0.382	0.221	-0.804	0.002
H24	2.083	-1.201	0.573	0.052	0.005	0.048	-1.076	1.553	0.313	0.017
H25	2.553	0.134	2.567	-0.052	0.001	0.045	-0.178	-0.178	-0.673	0.011
H26	0.511	4.004	3.077	0.061	0.056	-0.033	-0.816	-1.724	1.828	0.103
H27	-0.500	2.753	4.155	-0.006	-0.081	0.025	-0.522	0.016	-0.119	0.001
H28	0.994	3.600	4.834	0.000	0.026	0.074	-1.052	-1.030	-1.591	0.072
H29	-0.877	2.511	1.842	-0.012	-0.047	-0.044	-0.461	0.835	0.317	0.024
H30	-1.400	1.156	-0.100	0.016	-0.090	0.007	-0.431	0.621	0.106	0.031

Sum of the work: 2.051 eV. Energy above the relaxed shape: 2.060 eV

C/N=C(\Br)CC(C)=O

atom	x (Å)	y (Å)	z (Å)	dx (Å)	dy (Å)	dz (Å)	Fx (eV/Å)	Fy (eV/Å)	Fz (eV/Å)	work (eV)
C1	2.461	0.711	-0.908	0.025	-0.033	0.006	-3.653	5.130	-0.087	0.131
N2	0.984	0.476	-1.154	-0.044	0.014	-0.048	0.946	-1.637	1.550	0.069
C3	0.463	-0.514	-0.534	0.006	-0.022	0.007	-0.070	0.978	-0.439	0.013
Br4	1.339	-1.768	0.631	-0.033	-0.052	-0.048	0.489	0.027	0.129	0.012
C5	-0.979	-0.873	-0.616	0.013	-0.046	0.070	0.120	4.367	-1.718	0.160
C6	-1.862	-0.683	0.548	-0.058	-0.078	-0.040	9.328	9.028	-0.409	0.614
C7	-1.424	0.641	1.383	0.070	0.010	-0.004	-4.765	-1.858	-0.243	0.176
O8	-2.612	-1.403	0.907	0.064	-0.022	0.012	-8.267	-7.430	3.253	0.163
H9	2.617	1.764	-1.384	-0.055	0.068	-0.008	0.248	-2.075	0.930	0.081
H10	3.021	0.001	-1.309	-0.015	0.040	0.070	2.331	-3.012	-2.247	0.156
H11	2.694	0.723	0.131	0.007	-0.052	-0.016	-0.101	0.267	0.867	0.014
H12	-1.373	-0.184	-1.409	0.024	-0.014	0.049	0.142	-0.479	0.470	-0.017
H13	-1.131	-1.798	-0.927	-0.011	0.067	0.059	-0.302	-4.336	-1.585	0.190
H14	-0.529	0.517	1.866	-0.001	0.010	-0.013	2.242	-0.371	0.938	0.009
H15	-2.259	0.748	2.140	0.006	-0.034	0.005	1.067	0.158	-0.738	0.001
H16	-1.436	1.445	0.707	-0.021	-0.054	-0.027	0.242	1.239	-0.668	0.027

Sum of the work: 1.800 eV. Energy above the relaxed shape: 1.722 eV

C=CCC(=O)CCC(=O)CF

atom	x (Å)	y (Å)	z (Å)	dx (Å)	dy (Å)	dz (Å)	Fx (eV/Å)	Fy (eV/Å)	Fz (eV/Å)	work (eV)
C1	4.024	-0.903	0.948	0.000	-0.061	0.007	-4.386	3.628	-0.426	0.112
C2	2.982	-0.608	0.031	-0.030	-0.031	-0.086	2.948	2.360	7.287	0.394
C3	1.949	0.457	0.423	0.006	0.035	0.011	0.202	-3.450	-0.210	0.061
C4	0.553	-0.159	0.255	0.010	-0.013	-0.065	1.891	10.293	5.657	0.241
O5	0.339	-1.171	-0.124	0.029	0.048	0.065	-1.804	-11.178	-4.880	0.453
C6	-0.546	0.664	0.863	0.017	-0.052	-0.031	-1.166	1.943	1.476	0.083
C7	-1.959	0.233	0.409	-0.033	-0.012	-0.028	1.422	3.018	1.426	0.062
C8	-2.033	0.393	-1.015	0.057	-0.028	0.035	-0.846	0.586	-3.926	0.101
O9	-1.273	1.060	-1.712	0.050	-0.002	0.020	-0.499	-0.761	0.939	0.002
C10	-3.245	-0.304	-1.727	0.028	-0.057	-0.008	-0.425	8.848	0.652	0.261
F11	-4.114	-0.669	-0.858	0.036	0.108	-0.064	-3.013	-2.172	3.440	0.282
H12	4.739	-1.575	0.685	-0.035	0.000	-0.004	1.928	-1.882	-0.411	0.033
H13	4.096	-0.320	1.938	-0.027	0.014	0.046	-0.025	-1.083	-1.752	0.048
H14	2.925	-1.183	-0.774	-0.001	-0.074	0.048	-0.588	-1.950	-3.576	0.013
H15	2.108	0.919	1.385	0.023	0.045	-0.012	0.045	-0.286	0.456	0.009
H16	1.963	1.217	-0.250	-0.007	-0.029	0.060	0.172	2.458	-2.171	0.101
H17	-0.393	1.722	0.582	-0.010	-0.030	-0.027	-0.037	-0.389	0.184	-0.004
H18	-0.457	0.646	2.000	0.028	-0.021	0.016	-0.009	-0.178	-1.370	0.009
H19	-2.118	-0.734	0.653	-0.034	0.071	-0.024	-0.628	-3.198	0.758	0.112
H20	-2.804	0.803	0.865	-0.073	0.006	-0.063	0.776	-0.196	-0.181	0.023
H21	-2.945	-1.010	-2.288	-0.043	0.042	0.064	2.259	-5.320	-4.049	0.290
H22	-3.839	0.481	-2.370	-0.037	-0.002	-0.040	1.783	-1.090	0.675	0.045

Sum of the work: 2.732 eV. Energy above the relaxed shape: 2.610 eV

C[S@@](=O)C/C(O)=C/C(N)=O

atom	x (Å)	y (Å)	z (Å)	dx (Å)	dy (Å)	dz (Å)	Fx (eV/Å)	Fy (eV/Å)	Fz (eV/Å)	work (eV)
C1	-0.137	-2.336	-1.139	-0.006	-0.025	-0.005	1.785	1.258	-0.172	0.021
S2	-0.475	-0.987	-2.313	-0.006	-0.015	-0.035	-0.241	0.421	1.106	0.022
O3	-1.765	-0.404	-1.845	0.008	-0.011	0.038	0.147	-0.191	-0.429	0.007
C4	0.817	0.187	-1.705	-0.011	0.003	-0.010	1.274	-0.572	-0.316	0.006
C5	0.807	0.370	-0.223	-0.005	-0.007	-0.001	0.538	-0.528	-0.395	-0.001
O6	1.779	-0.300	0.435	0.005	-0.008	0.019	-0.435	0.151	-1.046	0.012
C7	-0.150	1.094	0.372	-0.009	-0.006	-0.036	-0.119	0.076	2.069	0.037
C8	-0.183	1.149	1.852	-0.028	-0.010	-0.012	1.355	-0.609	1.010	0.022
N9	-1.179	1.853	2.457	-0.020	-0.004	0.016	0.459	-0.281	-2.226	0.022
O10	0.709	0.586	2.561	-0.004	-0.021	0.004	-1.421	0.798	-1.039	0.008
H11	0.927	-2.637	-1.251	0.032	0.014	0.010	-0.752	-0.072	-0.059	0.013
H12	-0.825	-3.087	-1.400	0.005	0.017	-0.014	-0.699	-1.039	-0.127	0.010
H13	-0.268	-1.951	-0.131	0.035	0.012	-0.014	-0.263	-0.042	-0.041	0.005
H14	0.611	1.129	-2.225	0.013	0.025	0.004	-0.012	-0.289	0.040	0.004
H15	1.811	-0.231	-2.033	0.023	-0.023	-0.007	-0.959	0.503	0.265	0.018
H16	1.614	-0.148	1.389	-0.008	-0.039	0.008	-0.150	0.232	0.465	0.002
H17	-0.932	1.584	-0.150	-0.023	0.000	0.025	-0.337	0.184	-0.678	0.005
H18	-1.258	1.843	3.427	-0.026	0.006	-0.015	-0.048	-0.086	1.467	0.011
H19	-1.935	2.188	1.893	-0.005	-0.006	-0.005	-0.120	0.085	0.107	0.000

Sum of the work: 0.220 eV. Energy above the relaxed shape: 0.221 eV